Conformers of CC(=O)O[C@H]1COC(=O)[C@@H]1c1cccs1 (calculated, gas phase, atoms numbered as in the SMILES, hydrogens last, ±0.4 kJ/mol)

conformer: shape | energy above the lowest (kJ/mol)
- 1: C1-C2-O4-C5 178°; C2-O4-C5-C6 171°; C8-C10-C11-C12 0° | 0.00
- 2: C1-C2-O4-C5 179°; C2-O4-C5-C6 78°; C8-C10-C11-C12 13° | 1.12
- 3: C1-C2-O4-C5 175°; C2-O4-C5-C6 76°; C8-C10-C11-C12 -3° | 3.03
- 4: C1-C2-O4-C5 180°; C2-O4-C5-C6 172°; C8-C10-C11-C12 143° | 4.63
- 5: C1-C2-O4-C5 180°; C2-O4-C5-C6 78°; C8-C10-C11-C12 121° | 5.00